Enthalpies of isomers, calculated (gas phase, 298.15 K)

C12H16O3 (±3 kJ/mol):

isomer: relative enthalpy (kJ/mol)
- CC(=O)C[C@H](CO)COc1ccccc1: 86
- CC(=O)O[C@H](CO)Cc1ccc(C)cc1: 0
- COCC[C@H](CC=O)Oc1ccccc1: 158

C10H11FN2O3 (±3 kJ/mol):

- N=C(CCF)OCc1ccc([N+](=O)[O-])cc1: 106
- CC(=O)N[C@H](F)Cc1ccc([N+](=O)[O-])cc1: 0
- N=C(Cc1ccc([N+](=O)[O-])cc1)OCCF: 102
- O=CN(CCF)Cc1ccc([N+](=O)[O-])cc1: 71

C8H13N (±0.8 kJ/mol):

- C#C[C@H]1CCC[C@H](N)C1: 1
- C#C[C@H]1CCC[C@@H](N)C1: 0

C13H10N6O2 (±4 kJ/mol):

- ONc1nnc(Cc2cc(C#Cc3ccccn3)n[nH]2)o1: 342
- CC(=O)Nc1ncccc1C#Cc1cc(C(N)=O)nnn1: 129
- CC(=O)c1ccnc2nnc(NC(=O)n3cccn3)cc12: 0
- O=[N+]([O-])c1cccc(CNc2nncc3ncncc23)c1: 263
- CNc1ncc2ncccc2c1C(=O)Oc1cncnn1: 10

C14H14OS (±1.1 kJ/mol):

- COc1ccc(/C=C(\C)c2cccs2)cc1: 0
- COc1ccc(/C=C(/C)c2cccs2)cc1: 5

C14H18N2O2S (±1.2 kJ/mol):

- O/N=C\CS[C@H]1CCCc2ncc3c(c21)OCCC3: 5
- O/N=C/CS[C@H]1CCCc2ncc3c(c21)OCCC3: 0